**Computed conformers (gas phase, atoms numbered as in the SMILES, hydrogens last, machine-learned potential, ±0.1 kcal/mol)**

C=C[C@H](OC(=O)C[N+](=O)[O-])c1ccc(Cl)cc1

conformer: shape, relative energy (kcal/mol)
1: C1-C2-C3-O4 -1°; C2-C3-O4-C5 155°; C3-O4-C5-O6 -2°; O4-C5-C7-N8 2°; C5-C7-N8-O9 -94°, 0.00
2: C1-C2-C3-O4 -115°; C2-C3-O4-C5 86°; C3-O4-C5-O6 4°; O4-C5-C7-N8 9°; C5-C7-N8-O9 84°, 0.77
3: C1-C2-C3-O4 1°; C2-C3-O4-C5 153°; C3-O4-C5-O6 -3°; O4-C5-C7-N8 174°; C5-C7-N8-O9 -85°, 0.79
4: C1-C2-C3-O4 -121°; C2-C3-O4-C5 160°; C3-O4-C5-O6 -3°; O4-C5-C7-N8 179°; C5-C7-N8-O9 -87°, 1.32
5: C1-C2-C3-O4 -112°; C2-C3-O4-C5 83°; C3-O4-C5-O6 3°; O4-C5-C7-N8 177°; C5-C7-N8-O9 -89°, 1.44

C=C[C@H](OC(=O)C[SiH3])B(O)O

1: C1-C2-C3-O4 3°; C2-C3-O4-C5 89°; C3-O4-C5-O6 2°; O4-C5-C7-Si8 -82°; C2-C3-B9-O10 -55°, 0.00
2: C1-C2-C3-O4 7°; C2-C3-O4-C5 175°; C3-O4-C5-O6 0°; O4-C5-C7-Si8 -91°; C2-C3-B9-O10 -85°, 0.43
3: C1-C2-C3-O4 -132°; C2-C3-O4-C5 177°; C3-O4-C5-O6 0°; O4-C5-C7-Si8 -93°; C2-C3-B9-O10 86°, 1.20

C=C[C@H](OC(=O)C[SiH3])[C@H]1CO1

1: C1-C2-C3-O4 -3°; C2-C3-O4-C5 151°; C3-O4-C5-O6 -3°; O4-C5-C7-Si8 -94°; C2-C3-C9-C10 -142°, 0.00
2: C1-C2-C3-O4 133°; C2-C3-O4-C5 150°; C3-O4-C5-O6 -3°; O4-C5-C7-Si8 -82°; C2-C3-C9-C10 -148°, 0.39
3: C1-C2-C3-O4 -130°; C2-C3-O4-C5 151°; C3-O4-C5-O6 -2°; O4-C5-C7-Si8 -88°; C2-C3-C9-C10 -148°, 0.49
4: C1-C2-C3-O4 -123°; C2-C3-O4-C5 155°; C3-O4-C5-O6 1°; O4-C5-C7-Si8 78°; C2-C3-C9-C10 -34°, 0.58
5: C1-C2-C3-O4 -2°; C2-C3-O4-C5 153°; C3-O4-C5-O6 0°; O4-C5-C7-Si8 180°; C2-C3-C9-C10 -140°, 1.21

C=C[C@H](OC(=O)C[SiH3])[C@@H]1CO1

1: C1-C2-C3-O4 -115°; C2-C3-O4-C5 86°; C3-O4-C5-O6 4°; O4-C5-C7-Si8 90°; C2-C3-C9-C10 -92°, 0.00
2: C1-C2-C3-O4 -115°; C2-C3-O4-C5 89°; C3-O4-C5-O6 0°; O4-C5-C7-Si8 -74°; C2-C3-C9-C10 -93°, 0.17
3: C1-C2-C3-O4 4°; C2-C3-O4-C5 97°; C3-O4-C5-O6 -2°; O4-C5-C7-Si8 -80°; C2-C3-C9-C10 -92°, 0.22
4: C1-C2-C3-O4 127°; C2-C3-O4-C5 83°; C3-O4-C5-O6 -3°; O4-C5-C7-Si8 -89°; C2-C3-C9-C10 -93°, 0.56
5: C1-C2-C3-O4 -121°; C2-C3-O4-C5 151°; C3-O4-C5-O6 3°; O4-C5-C7-Si8 92°; C2-C3-C9-C10 132°, 0.61

C=C[C@H](OC(=O)C[SiH3])OC(F)(F)F

1: C1-C2-C3-O4 -10°; C2-C3-O4-C5 131°; C3-O4-C5-O6 -4°; O4-C5-C7-Si8 86°; C2-C3-O9-C10 -156°, 0.00
2: C1-C2-C3-O4 128°; C2-C3-O4-C5 129°; C3-O4-C5-O6 -6°; O4-C5-C7-Si8 80°; C2-C3-O9-C10 -155°, 0.27
3: C1-C2-C3-O4 -11°; C2-C3-O4-C5 133°; C3-O4-C5-O6 -5°; O4-C5-C7-Si8 158°; C2-C3-O9-C10 -157°, 1.32
4: C1-C2-C3-O4 122°; C2-C3-O4-C5 93°; C3-O4-C5-O6 -4°; O4-C5-C7-Si8 -179°; C2-C3-O9-C10 -149°, 1.72
5: C1-C2-C3-O4 -127°; C2-C3-O4-C5 154°; C3-O4-C5-O6 -5°; O4-C5-C7-Si8 83°; C2-C3-O9-C10 81°, 1.99

C=C[C@H](OC(=O)C[SiH3])c1ccc(F)cc1

1: C1-C2-C3-O4 132°; C2-C3-O4-C5 157°; C3-O4-C5-O6 -6°; O4-C5-C7-Si8 -80°; C2-C3-C9-C10 -111°, 0.00
2: C1-C2-C3-O4 -2°; C2-C3-O4-C5 151°; C3-O4-C5-O6 -1°; O4-C5-C7-Si8 85°; C2-C3-C9-C10 -140°, 0.03
3: C1-C2-C3-O4 -122°; C2-C3-O4-C5 160°; C3-O4-C5-O6 -5°; O4-C5-C7-Si8 -85°; C2-C3-C9-C10 -114°, 0.34
4: C1-C2-C3-O4 135°; C2-C3-O4-C5 153°; C3-O4-C5-O6 -2°; O4-C5-C7-Si8 85°; C2-C3-C9-C10 -116°, 0.51